Bond strengths (calculated, gas phase, 298.15 K, some bonds left out, ±0.02 eV)

CN1CCCC1C(=O)O

{"bond": "C-O", "radicals_formed": "CN1CCCC1[C]=O + hydroxyl radical ([OH])", "bond_dissociation_enthalpy_ev": 4.764}
{"bond": "C-H", "radicals_formed": "CN1C[CH]CC1C(=O)O + hydrogen atom ([H])", "bond_dissociation_enthalpy_ev": 4.271}
{"bond": "C-H", "radicals_formed": "CN1CC[CH]C1C(=O)O + hydrogen atom ([H])", "bond_dissociation_enthalpy_ev": 4.240}
{"bond": "C-H", "radicals_formed": "[CH2]N1CCCC1C(=O)O + hydrogen atom ([H])", "bond_dissociation_enthalpy_ev": 4.082}
{"bond": "C-H", "radicals_formed": "CN1[CH]CCC1C(=O)O + hydrogen atom ([H])", "bond_dissociation_enthalpy_ev": 4.065}
{"bond": "C-C", "radicals_formed": "CN1[CH]CCC1 + O=[C]O", "bond_dissociation_enthalpy_ev": 3.695}
{"bond": "C-H", "radicals_formed": "CN1CCC[C]1C(=O)O + hydrogen atom ([H])", "bond_dissociation_enthalpy_ev": 3.438}
{"bond": "C-N", "radicals_formed": "methyl radical ([CH3]) + O=C(O)C1CCC[N]1", "bond_dissociation_enthalpy_ev": 3.430}

NCC1CNC1=O

{"bond": "N-H", "radicals_formed": "NCC1C[N]C1=O + hydrogen atom ([H])", "bond_dissociation_enthalpy_ev": 4.685}
{"bond": "N-H", "radicals_formed": "[NH]CC1CNC1=O + hydrogen atom ([H])", "bond_dissociation_enthalpy_ev": 4.377}
{"bond": "C-H", "radicals_formed": "NC[C]1CNC1=O + hydrogen atom ([H])", "bond_dissociation_enthalpy_ev": 4.321}
{"bond": "C-H", "radicals_formed": "NCC1[CH]NC1=O + hydrogen atom ([H])", "bond_dissociation_enthalpy_ev": 4.275}
{"bond": "C-H", "radicals_formed": "N[CH]C1CNC1=O + hydrogen atom ([H])", "bond_dissociation_enthalpy_ev": 3.972}
{"bond": "C-N", "radicals_formed": "amino radical ([NH2]) + [CH2]C1CNC1=O", "bond_dissociation_enthalpy_ev": 3.752}
{"bond": "C-C", "radicals_formed": "[CH2]N + O=C1[CH]CN1", "bond_dissociation_enthalpy_ev": 3.685}

O=C(O)CF

{"bond": "O-H", "radicals_formed": "[O]C(=O)CF + hydrogen atom ([H])", "bond_dissociation_enthalpy_ev": 4.826}
{"bond": "C-O", "radicals_formed": "O=[C]CF + hydroxyl radical ([OH])", "bond_dissociation_enthalpy_ev": 4.708}
{"bond": "C-F", "radicals_formed": "[CH2]C(=O)O + fluorine atom ([F])", "bond_dissociation_enthalpy_ev": 4.510}
{"bond": "C-H", "radicals_formed": "O=C(O)[CH]F + hydrogen atom ([H])", "bond_dissociation_enthalpy_ev": 4.044}
{"bond": "C-C", "radicals_formed": "O=[C]O + [CH2]F", "bond_dissociation_enthalpy_ev": 3.897}

C#Cc1cc(OC)no1

{"bond": "C-C", "radicals_formed": "[C]#C + COc1c[c]on1", "bond_dissociation_enthalpy_ev": 6.235}
{"bond": "C-H", "radicals_formed": "[C]#Cc1cc(OC)no1 + hydrogen atom ([H])", "bond_dissociation_enthalpy_ev": 5.699}
{"bond": "C-H", "radicals_formed": "C#Cc1[c]c(OC)no1 + hydrogen atom ([H])", "bond_dissociation_enthalpy_ev": 5.323}
{"bond": "C-O", "radicals_formed": "C#Cc1c[c]no1 + methoxy radical (C[O])", "bond_dissociation_enthalpy_ev": 4.696}
{"bond": "C-H", "radicals_formed": "C#Cc1cc(O[CH2])no1 + hydrogen atom ([H])", "bond_dissociation_enthalpy_ev": 4.328}
{"bond": "C-O", "radicals_formed": "C#Cc1cc([O])no1 + methyl radical ([CH3])", "bond_dissociation_enthalpy_ev": 3.101}

CN(C)C1NC1C(=O)O

{"bond": "O-H", "radicals_formed": "CN(C)C1NC1C([O])=O + hydrogen atom ([H])", "bond_dissociation_enthalpy_ev": 4.809}
{"bond": "C-O", "radicals_formed": "CN(C)C1NC1[C]=O + hydroxyl radical ([OH])", "bond_dissociation_enthalpy_ev": 4.779}
{"bond": "C-H", "radicals_formed": "CN(C)C1N[C]1C(=O)O + hydrogen atom ([H])", "bond_dissociation_enthalpy_ev": 4.417}
{"bond": "C-C", "radicals_formed": "CN(C)C1[CH]N1 + O=[C]O", "bond_dissociation_enthalpy_ev": 4.361}
{"bond": "C-H", "radicals_formed": "CN(C)[C]1NC1C(=O)O + hydrogen atom ([H])", "bond_dissociation_enthalpy_ev": 4.279}
{"bond": "N-H", "radicals_formed": "CN(C)C1[N]C1C(=O)O + hydrogen atom ([H])", "bond_dissociation_enthalpy_ev": 4.241}
{"bond": "C-H", "radicals_formed": "[CH2]N(C)C1NC1C(=O)O + hydrogen atom ([H])", "bond_dissociation_enthalpy_ev": 4.036}
{"bond": "C-N", "radicals_formed": "C[N]C + O=C(O)C1[CH]N1", "bond_dissociation_enthalpy_ev": 3.843}
{"bond": "C-N", "radicals_formed": "methyl radical ([CH3]) + C[N]C1NC1C(=O)O", "bond_dissociation_enthalpy_ev": 3.430}

C#CCN1C=CNC=C1

{"bond": "C-H", "radicals_formed": "[C]#CCN1C=CNC=C1 + hydrogen atom ([H])", "bond_dissociation_enthalpy_ev": 5.210}
{"bond": "C-C", "radicals_formed": "[C]#C + [CH2]N1C=CNC=C1", "bond_dissociation_enthalpy_ev": 4.883}
{"bond": "C-H", "radicals_formed": "C#CCN1C=[C]NC=C1 + hydrogen atom ([H])", "bond_dissociation_enthalpy_ev": 4.348}
{"bond": "C-H", "radicals_formed": "C#CCN1[C]=CNC=C1 + hydrogen atom ([H])", "bond_dissociation_enthalpy_ev": 4.280}
{"bond": "C-H", "radicals_formed": "C#C[CH]N1C=CNC=C1 + hydrogen atom ([H])", "bond_dissociation_enthalpy_ev": 3.342}
{"bond": "N-H", "radicals_formed": "C#CCN1C=C[N]C=C1 + hydrogen atom ([H])", "bond_dissociation_enthalpy_ev": 2.739}
{"bond": "C-N", "radicals_formed": "C#C[CH2] + C1=CNC=C[N]1", "bond_dissociation_enthalpy_ev": 1.501}